**Isomers of C8H10N2OS, calculated (isolated molecules, 298.15 K, ±0.9 kJ/mol)**

isomer	enthalpy above the lowest of these (kJ/mol)
CC(=O)NC/N=C\c1cccs1	17
CC(=O)NC/N=C/c1cccs1	0